Calculated conformers of N[C@@H](Cc1ccc([N+](=O)[O-])cc1)C(=O)O (gas phase, atoms numbered as in the SMILES, hydrogens last, from a machine-learned potential, ±0.004 eV)

conformer: shape | relative energy (eV)
- 1: H16-N1-C2-C3 85°; N1-C2-C3-C4 54°; C2-C3-C4-C5 82°; C6-C7-N8-O9 -1°; N1-C2-C13-O14 -167°; hydrogen bond O15-H···N1 1.91 Å | 0.000
- 2: H16-N1-C2-C3 156°; N1-C2-C3-C4 -65°; C2-C3-C4-C5 102°; C6-C7-N8-O9 180°; N1-C2-C13-O14 165°; hydrogen bond O15-H···N1 1.94 Å | 0.040
- 3: H16-N1-C2-C3 -70°; N1-C2-C3-C4 179°; C2-C3-C4-C5 -96°; C6-C7-N8-O9 180°; N1-C2-C13-O14 -49° | 0.051
- 4: H16-N1-C2-C3 83°; N1-C2-C3-C4 -61°; C2-C3-C4-C5 93°; C6-C7-N8-O9 -179°; N1-C2-C13-O14 13° | 0.060